**Electron affinities of radicals, computed (gas phase, 298.15 K, ±0.4 kcal/mol)**

{"radical": "C[Si](C)(C)OC=C[NH]", "anion": "C[Si](C)(C)OC=C[NH-]", "electron_affinity_kcal_per_mol": 26.2}
{"radical": "C[Si](C)(C)OC=C[O]", "anion": "C[Si](C)(C)OC=C[O-]", "electron_affinity_kcal_per_mol": 34.6}
{"radical": "[C]#CCC=CP", "anion": "[C-]#CCC=CP", "electron_affinity_kcal_per_mol": 71.6}
{"radical": "[CH2]S(=O)C=CP", "anion": "[CH2-]S(=O)C=CP", "electron_affinity_kcal_per_mol": 47.9}